## Geometry of CC(C)(C)[C@@H](C[N@]1[C@@H](Cl)[C@@H]1[Si](C)(C)C)n1cccn1, C14H26ClN3Si, calculated (isolated molecules, Å, at the energy minimum)

Rotational constants (GHz): 0.403, 0.239, 0.195

45
CC(C)(C)[C@@H](C[N@]1[C@@H](Cl)[C@@H]1[Si](C)(C)C)n1cccn1
C 2.945 -0.833 2.404
H 0.002 2.562 -1.818
N 0.876 -2.002 -0.088
C 0.067 -2.538 1.929
C 0.083 -3.700 1.186
H -0.261 -2.334 2.932
H -3.371 1.222 -0.003
H 0.198 0.388 -0.512
H -1.762 -1.180 -2.955
C 0.596 -3.305 -0.060
H -0.899 -0.047 -3.993
H 1.741 2.373 1.952
Si -2.017 1.142 -2.151
H 2.428 1.305 -0.263
H -0.194 -0.555 -2.457
H -0.242 -4.676 1.495
C 2.261 1.553 2.447
C -2.454 0.759 -0.358
C -2.174 -0.569 0.239
C 2.201 0.258 1.635
C -1.128 -0.291 -2.953
C 2.878 0.474 0.282
H 3.300 1.855 2.582
H 0.243 -0.049 2.469
C 0.715 -0.149 1.489
H 1.818 1.417 3.435
H -1.474 3.525 -1.729
C -3.655 1.411 -3.005
H 2.813 -0.419 -0.336
H -4.203 2.243 -2.561
H 0.773 -3.903 -0.938
H 3.963 -0.506 2.614
H -1.610 -1.304 -0.320
Cl -3.351 -1.356 1.286
H -0.857 2.997 -3.294
H 0.184 1.747 0.620
H -3.510 1.633 -4.063
H -4.282 0.522 -2.932
N -1.503 0.574 0.774
H 2.994 -1.760 1.834
H 2.456 -1.044 3.358
H 3.930 0.717 0.439
C -0.989 2.699 -2.252
C -0.075 0.696 0.500
N 0.547 -1.555 1.139